# Computed deprotonation enthalpies of CC(C)(C)C1CC(C=O)CCC1=O (gas phase, 298.15 K, from a machine-learned potential, ±2 kJ/mol)

ion formed: atom, deprotonation enthalpy (kJ/mol)
- CC(C)(C)C1C[C-](C=O)CCC1=O: C, 1480
- CC(C)(C)[C-]1CC(C=O)CCC1=O: C, 1508
- CC(C)(C)C1CC(C=O)C[CH-]C1=O: C, 1513